# Enthalpies of isomers (calculated, isolated molecules, 298.15 K)

## C10H17OP (±0.2 kcal/mol)

isomer: ΔH relative to the lowest isomer listed (kcal/mol)
- C=C[C@@H](O/C=C/C(=C)C)P(C)C: 0.0
- C=C[C@@H](O/C=C\C(=C)C)P(C)C: 0.7

## C14H13FN4OS (±0.3 kcal/mol)

- Cc1c(Cc2c[nH]cn2)c(F)cc(C#N)c1SC/C=N\O: 0.0
- Cc1c(Cc2c[nH]cn2)c(F)cc(C#N)c1SC/C=N/O: 2.6

## C8H16O (±0.19 kcal/mol)

- CC(C)[C@@H]1CC[C@H]1CO: 0.0
- CC(C)[C@@H]1CC[C@@H]1CO: 1.8

## C8H7ClO3 (±0.5 kcal/mol)

- O=C(O)c1cccc(OCCl)c1: 0.0
- O=C(O)COc1cccc(Cl)c1: 5.5
- C=Cc1cc(C(=O)OC)c(Cl)o1: 30.5

## C6H10FN (±0.18 kcal/mol)

- CC/N=C/C=C/CF: 0.0
- CC/N=C/C=C\CF: 1.5
- CC/N=C\C=C\CF: 3.5
- CC/N=C\C=C/CF: 6.3

## C11H13NO2 (±0.6 kcal/mol)

- Cc1ccc([C@@H]2COC(=O)[C@H]2N)cc1: 0.0
- N[C@@H]1COC(=O)[C@H]1Cc1ccccc1: 0.8
- CC(=O)O[C@@H]1N[C@@H]1c1ccc(C)cc1: 21.9
- COC(=O)[C@@H]1N[C@H]1c1ccc(C)cc1: 23.0
- CC(=O)O[C@@H]1N[C@@H]1Cc1ccccc1: 24.3

## C8H8O3S (±0.2 kcal/mol)

- O=C(O)[C@@H](O)/C=C/c1cccs1: 0.0
- O=C(O)[C@@H](O)/C=C\c1cccs1: 3.0

## C12H12O3 (±0.7 kcal/mol)

- C=CCC(=O)OC(=O)Cc1ccccc1: 0.0
- O=C=C(CCc1ccccc1)CC(=O)O: 3.5
- C#CCCOC(=O)COc1ccccc1: 44.4